## Bond dissociation enthalpies, computed (isolated molecules, 298.15 K, machine-learned potential, ±0.5 kcal/mol)

### CC(C)c1cccc(F)c1

bond	radicals formed	bond dissociation enthalpy (kcal/mol)
C-C	[CH3] (methyl radical) + C[CH]c1cccc(F)c1	76.5
C-H	C[C](C)c1cccc(F)c1 + [H] (hydrogen atom)	86.9
C-C	C[CH]C (isopropyl radical) + Fc1c[c]ccc1	101.2
C-H	[CH2]C(C)c1cccc(F)c1 + [H] (hydrogen atom)	101.6
C-H	CC(C)c1c[c]cc(F)c1 + [H] (hydrogen atom)	112.8
C-H	CC(C)c1[c]ccc(F)c1 + [H] (hydrogen atom)	113.5
C-H	CC(C)c1[c]c(F)ccc1 + [H] (hydrogen atom)	114.6
C-H	CC(C)c1cc[c]c(F)c1 + [H] (hydrogen atom)	115.4
C-F	CC(C)c1c[c]ccc1 + [F] (fluorine atom)	126.6

### CC(C)c1cccc(S(C)(=O)=O)c1

bond	radicals formed	bond dissociation enthalpy (kcal/mol)
C-S	CC(C)c1cccc([S](=O)=O)c1 + [CH3] (methyl radical)	71.6
C-C	[CH3] (methyl radical) + C[CH]c1cccc(S(C)(=O)=O)c1	76.9
C-S	CC(C)c1c[c]ccc1 + C[S](=O)=O	83.4
C-H	C[C](C)c1cccc(S(C)(=O)=O)c1 + [H] (hydrogen atom)	86.7
C-H	[CH2]C(C)c1cccc(S(C)(=O)=O)c1 + [H] (hydrogen atom)	101.7
C-C	C[CH]C (isopropyl radical) + CS(=O)(=O)c1c[c]ccc1	101.8
C-H	[CH2]S(=O)(=O)c1cccc(C(C)C)c1 + [H] (hydrogen atom)	104.3
C-H	CC(C)c1[c]ccc(S(C)(=O)=O)c1 + [H] (hydrogen atom)	112.4
C-H	CC(C)c1c[c]cc(S(C)(=O)=O)c1 + [H] (hydrogen atom)	113.0
C-H	CC(C)c1[c]c(S(C)(=O)=O)ccc1 + [H] (hydrogen atom)	113.7
C-H	CC(C)c1cc[c]c(S(C)(=O)=O)c1 + [H] (hydrogen atom)	114.7

### CC(C)c1cccc([N+](=O)[O-])c1

bond	radicals formed	bond dissociation enthalpy (kcal/mol)
C-N	CC(C)c1c[c]ccc1 + O=[N+][O-]	73.9
C-C	[CH3] (methyl radical) + C[CH]c1cccc([N+](=O)[O-])c1	76.9
C-H	C[C](C)c1cccc([N+](=O)[O-])c1 + [H] (hydrogen atom)	86.8
C-H	[CH2]C(C)c1cccc([N+](=O)[O-])c1 + [H] (hydrogen atom)	101.8
C-C	C[CH]C (isopropyl radical) + O=[N+]([O-])c1c[c]ccc1	102.1
C-H	CC(C)c1[c]ccc([N+](=O)[O-])c1 + [H] (hydrogen atom)	112.7
C-H	CC(C)c1c[c]cc([N+](=O)[O-])c1 + [H] (hydrogen atom)	113.3
C-H	CC(C)c1[c]c([N+](=O)[O-])ccc1 + [H] (hydrogen atom)	114.8
C-H	CC(C)c1cc[c]c([N+](=O)[O-])c1 + [H] (hydrogen atom)	115.8